## Electron affinities of radicals (computed, isolated molecules, 298.15 K, ±0.03 eV)

radical: anion; electron affinity (eV)
CSC[Si](C)(C)C1CCC[N]C1: CSC[Si](C)(C)C1CCC[N-]C1; 0.941
CSCc1nc(C[N]c2nccc(C(C)C(=O)O)n2)n[nH]1: CSCc1nc(C[N-]c2nccc(C(C)C(=O)O)n2)n[nH]1; 3.067
CSCc1nc(CNc2nccc([C](C)C(=O)O)n2)n[nH]1: CSCc1nc(CNc2nccc([C-](C)C(=O)O)n2)n[nH]1; 2.675
CSCc1nc(CNc2nccc(C(C)C([O])=O)n2)n[nH]1: CSCc1nc(CNc2nccc(C(C)C(=O)[O-])n2)n[nH]1; 3.942
CSCC1=NC(CNc2nccc(C(C)C(=O)O)n2)=N[N]1: CSCc1nc(CNc2nccc(C(C)C(=O)O)n2)n[n-]1; 4.045